Conformers, computed (gas phase, atoms numbered as in the SMILES, hydrogens last, ±0.1 kcal/mol):

OC1=CCC[C@H]1c1ccc(Cl)cc1:

conformer	shape	ΔE (kcal/mol)
1	H14-O1-C2-C3 -165°; C5-C6-C7-C8 -110°	0.00
2	H14-O1-C2-C3 0°; C5-C6-C7-C8 -105°	0.62
3	H14-O1-C2-C3 -2°; C5-C6-C7-C8 -176°	2.58

O[C@H]1CCC=C1CCl:

conformer	shape	ΔE (kcal/mol)
1	H9-O1-C2-C3 160°; C5-C6-C7-Cl8 -125°	0.00
2	H9-O1-C2-C3 88°; C5-C6-C7-Cl8 -111°	0.55
3	H9-O1-C2-C3 75°; C5-C6-C7-Cl8 -3°	1.43
4	H9-O1-C2-C3 178°; C5-C6-C7-Cl8 -2°	2.67
5	H9-O1-C2-C3 76°; C5-C6-C7-Cl8 95°	3.54

O[C@H]1CCC=C1CF:

conformer	shape	ΔE (kcal/mol)
1	H9-O1-C2-C3 -162°; C5-C6-C7-F8 125°	0.00
2	H9-O1-C2-C3 -62°; C5-C6-C7-F8 -120°	0.69
3	H9-O1-C2-C3 73°; C5-C6-C7-F8 -4°	1.48
4	H9-O1-C2-C3 -178°; C5-C6-C7-F8 0°	2.40
5	H9-O1-C2-C3 74°; C5-C6-C7-F8 118°	3.58